Computed reaction enthalpies from bond strengths (isolated molecules, 298.15 K, bond dissociation enthalpies in kcal/mol, machine-learned potential, ±0.5 kcal/mol)

C=CNC(=O)NP(C)C + ammonia, N → C=CNC(=O)NN + CPC; broken N-P in C=CNC(=O)NP(C)C 86.3, N-H in ammonia, N 107.2; formed N-N in C=CNC(=O)NN 72.4, P-H in CPC 80.1; ΔH 193.5 - 152.5 = 41.0 kcal/mol

NC(=O)CC=CCF + chlorine, ClCl → NC(=O)CC(Cl)=CCF + hydrogen chloride, Cl; broken C-H in NC(=O)CC=CCF 108.8, Cl-Cl in chlorine, ClCl 57.8; formed C-Cl in NC(=O)CC(Cl)=CCF 93.1, H-Cl in hydrogen chloride, Cl 103.0; ΔH 166.6 - 196.1 = -29.5 kcal/mol